**Effects of one substituent, calculated (gas phase, 298.15 K, ±0.5 kcal/mol)**

Bond dissociation enthalpy:

| substituent | molecule | product | bond dissociation enthalpy (kcal/mol) |
| --- | --- | --- | --- |
| acetamido | CC(=O)NNC(=O)NC(F)(F)F | CC(=O)N[N]C(=O)NC(F)(F)F + [H] | 80.2 |
| methoxy | CONC(=O)NC(F)(F)F | CO[N]C(=O)NC(F)(F)F + [H] | 87.2 |
| chloro | O=C(NCl)NC(F)(F)F | O=C([N]Cl)NC(F)(F)F + [H] | 94.2 |
| oxiranyl | O=C(NC1CO1)NC(F)(F)F | O=C([N]C1CO1)NC(F)(F)F + [H] | 103.6 |
| H | NC(=O)NC(F)(F)F | [NH]C(=O)NC(F)(F)F + [H] | 111.5 |
| dihydroxyboryl | O=C(NB(O)O)NC(F)(F)F | O=C([N]B(O)O)NC(F)(F)F + [H] | 118.5 |

| substituent | molecule | product | bond dissociation enthalpy (kcal/mol) |
| --- | --- | --- | --- |
| amino | NCC(=O)c1cccc(CN)c1 | N[CH]C(=O)c1cccc(CN)c1 + [H] | 75.9 |
| vinyl | C=CCC(=O)c1cccc(CN)c1 | C=C[CH]C(=O)c1cccc(CN)c1 + [H] | 80.8 |
| acetamido | CC(=O)NCC(=O)c1cccc(CN)c1 | CC(=O)N[CH]C(=O)c1cccc(CN)c1 + [H] | 81.1 |
| formyl | NCc1cccc(C(=O)CC=O)c1 | NCc1cccc(C(=O)[CH]C=O)c1 + [H] | 89.8 |
| fluoro | NCc1cccc(C(=O)CF)c1 | NCc1cccc(C(=O)[CH]F)c1 + [H] | 90.8 |
| carboxy | NCc1cccc(C(=O)CC(=O)O)c1 | NCc1cccc(C(=O)[CH]C(=O)O)c1 + [H] | 91.3 |
| tert-butyl | CC(C)(C)CC(=O)c1cccc(CN)c1 | CC(C)(C)[CH]C(=O)c1cccc(CN)c1 + [H] | 92.3 |
| acetyl | CC(=O)CC(=O)c1cccc(CN)c1 | CC(=O)[CH]C(=O)c1cccc(CN)c1 + [H] | 92.5 |
| methoxycarbonyl | COC(=O)CC(=O)c1cccc(CN)c1 | COC(=O)[CH]C(=O)c1cccc(CN)c1 + [H] | 95.9 |
| nitro | NCc1cccc(C(=O)C[N+](=O)[O-])c1 | NCc1cccc(C(=O)[CH][N+](=O)[O-])c1 + [H] | 98.0 |
| trifluoromethyl | NCc1cccc(C(=O)CC(F)(F)F)c1 | NCc1cccc(C(=O)[CH]C(F)(F)F)c1 + [H] | 98.4 |
| methylsulfonyl | CS(=O)(=O)CC(=O)c1cccc(CN)c1 | CS(=O)(=O)[CH]C(=O)c1cccc(CN)c1 + [H] | 98.9 |

Proton affinity:

| substituent | molecule | product | proton affinity (kcal/mol) |
| --- | --- | --- | --- |
| cyano | N#CCNc1cccc(C2CC2)c1 | N#CC[NH2+]c1cccc(C2CC2)c1 | 207.8 |
| fluoro | FCNc1cccc(C2CC2)c1 | FC[NH2+]c1cccc(C2CC2)c1 | 208.4 |
| trifluoromethyl | FC(F)(F)CNc1cccc(C2CC2)c1 | FC(F)(F)C[NH2+]c1cccc(C2CC2)c1 | 212.0 |
| methoxy | COCNc1cccc(C2CC2)c1 | COC[NH2+]c1cccc(C2CC2)c1 | 220.8 |
| methylthio | CSCNc1cccc(C2CC2)c1 | CSC[NH2+]c1cccc(C2CC2)c1 | 221.6 |
| vinyl | C=CCNc1cccc(C2CC2)c1 | C=CC[NH2+]c1cccc(C2CC2)c1 | 223.3 |
| methyl | CCNc1cccc(C2CC2)c1 | CC[NH2+]c1cccc(C2CC2)c1 | 223.4 |
| dimethylamino | CN(C)CNc1cccc(C2CC2)c1 | CN(C)C[NH2+]c1cccc(C2CC2)c1 | 224.4 |
| amino | NCNc1cccc(C2CC2)c1 | NC[NH2+]c1cccc(C2CC2)c1 | 225.0 |
| isopropyl | CC(C)CNc1cccc(C2CC2)c1 | CC(C)C[NH2+]c1cccc(C2CC2)c1 | 225.4 |
| cyclopropyl | c1cc(NCC2CC2)cc(C2CC2)c1 | c1cc([NH2+]CC2CC2)cc(C2CC2)c1 | 225.7 |
| aminomethyl | NCCNc1cccc(C2CC2)c1 | NCC[NH2+]c1cccc(C2CC2)c1 | 229.5 |